## Calculated proton affinities (gas phase, 298.15 K, ±2 kJ/mol)

### C=Cc1ccc2cc(CN)oc2c1

ion formed: atom, proton affinity (kJ/mol)
C=Cc1ccc2cc(C[NH3+])oc2c1: N, 914

### C=Cc1ccc2cc(O)oc2c1

C=Cc1ccc2cc([OH2+])oc2c1: O, 701

### C=Cc1ccc2cc(OC)oc2c1

C=Cc1ccc2cc([OH+]C)oc2c1: O, 746

### C=Cc1ccc2cc(S(C)(=O)=O)oc2c1

C=Cc1ccc2cc(S(C)(=O)=[OH+])oc2c1: O, 825